**Deprotonation enthalpies, computed (gas phase, 298.15 K, from a machine-learned potential, ±0.4 kcal/mol)**

C#CC1=CCC1

ion formed: atom, deprotonation enthalpy (kcal/mol)
- [C-]#CC1=CCC1: C, 372.2

C#CC1C=CC1

- [C-]#CC1C=CC1: C, 379.2

C#CCC1=CC(Cl)C1

- [C-]#CCC1=CC(Cl)C1: C, 372.9

C#CCC1C=CC1

- [C-]#CCC1C=CC1: C, 379.8